# Vibrations (computed, gas phase, harmonic)

## O=C(O)/C=C/c1cccc(-c2ccncc2)c1, C14H11NO2

Vibrational wavenumbers, cm⁻¹: 21, 45, 53, 84, 103, 123, 129, 204, 268, 278, 310, 331, 381, 387, 452, 509, 539, 574, 585, 622, 623, 666, 677, 702, 745, 747, 760, 808, 841, 882, 885, 912, 919, 936, 970, 982, 999, 1004, 1008, 1016, 1017, 1073, 1092, 1108, 1115, 1159, 1190, 1210, 1243, 1249, 1272, 1301, 1321, 1344, 1351, 1358, 1399, 1438, 1472, 1514, 1538, 1598, 1628, 1644, 1656, 1694, 1797, 3164, 3173, 3174, 3182, 3188, 3191, 3196, 3199, 3208, 3212, 3774
Zero-point energy: 571.4 kJ/mol
Entropy at 298.15 K (vibrations below 60 cm^-1 counted as 60): 502.9 J/(mol K)
Rotational constants (GHz): 0.854, 0.210, 0.172

## O=C(O)/C=C/c1cccc(Cl)c1, C9H7ClO2

Vibrational wavenumbers, cm⁻¹: 25, 79, 80, 121, 190, 193, 277, 295, 356, 418, 437, 521, 543, 572, 610, 661, 687, 716, 746, 802, 881, 898, 916, 926, 970, 995, 1015, 1015, 1106, 1118, 1159, 1185, 1226, 1278, 1298, 1337, 1342, 1398, 1463, 1512, 1618, 1641, 1695, 1797, 3165, 3187, 3203, 3206, 3215, 3219, 3776
Zero-point energy: 365.4 kJ/mol
Entropy at 298.15 K (vibrations below 60 cm^-1 counted as 60): 435.0 J/(mol K)
Rotational constants (GHz): 1.658, 0.348, 0.288

## O=C(O)/C=C\c1cccc(O)c1, C9H8O3

Vibrational wavenumbers, cm⁻¹: 26, 39, 131, 162, 209, 233, 331, 361, 385, 424, 461, 531, 536, 561, 585, 626, 691, 737, 744, 766, 804, 845, 896, 908, 923, 988, 995, 1017, 1021, 1104, 1161, 1178, 1181, 1213, 1293, 1299, 1337, 1358, 1378, 1478, 1496, 1538, 1642, 1652, 1672, 1785, 3142, 3183, 3198, 3199, 3214, 3221, 3779, 3834
Zero-point energy: 403.6 kJ/mol
Entropy at 298.15 K (vibrations below 60 cm^-1 counted as 60): 421.5 J/(mol K)
Rotational constants (GHz): 1.871, 0.543, 0.421

## O=C(O)C/C=C/c1cccc(-c2ccccc2)c1, C16H14O2

Vibrational wavenumbers, cm⁻¹: 6, 28, 38, 57, 68, 86, 105, 146, 219, 265, 272, 301, 314, 358, 413, 414, 461, 498, 519, 528, 597, 623, 623, 634, 645, 667, 707, 711, 737, 767, 798, 834, 860, 880, 909, 919, 928, 939, 968, 989, 990, 995, 1006, 1014, 1019, 1046, 1074, 1101, 1103, 1121, 1156, 1173, 1188, 1202, 1213, 1219, 1287, 1295, 1308, 1326, 1331, 1349, 1356, 1361, 1420, 1456, 1460, 1488, 1516, 1540, 1620, 1632, 1649, 1656, 1713, 1820, 3030, 3107, 3137, 3175, 3178, 3180, 3182, 3186, 3190, 3192, 3198, 3202, 3208, 3772
Zero-point energy: 675.7 kJ/mol
Entropy at 298.15 K (vibrations below 60 cm^-1 counted as 60): 536.1 J/(mol K)
Rotational constants (GHz): 0.695, 0.178, 0.146

## O=C(O)C/C=C\c1cccc(-c2ccccc2)c1, C16H14O2

Vibrational wavenumbers, cm⁻¹: 32, 35, 55, 60, 86, 90, 124, 160, 225, 249, 291, 324, 379, 413, 421, 442, 468, 487, 508, 572, 582, 620, 626, 628, 679, 709, 715, 725, 734, 761, 781, 820, 862, 884, 910, 926, 934, 947, 963, 993, 994, 998, 1007, 1012, 1018, 1037, 1051, 1076, 1106, 1113, 1163, 1173, 1189, 1205, 1210, 1241, 1268, 1295, 1309, 1312, 1327, 1351, 1366, 1382, 1436, 1448, 1480, 1487, 1518, 1541, 1619, 1631, 1649, 1654, 1694, 1811, 3061, 3145, 3151, 3176, 3178, 3182, 3183, 3188, 3191, 3194, 3199, 3202, 3208, 3770
Zero-point energy: 678.4 kJ/mol
Entropy at 298.15 K (vibrations below 60 cm^-1 counted as 60): 525.1 J/(mol K)
Rotational constants (GHz): 0.558, 0.302, 0.201

## O=C(O)C/C=C/c1cccc(-c2cccs2)c1, C14H12O2S

Vibrational wavenumbers, cm⁻¹: 16, 28, 36, 47, 71, 97, 109, 154, 218, 252, 265, 296, 325, 345, 425, 450, 497, 502, 526, 567, 610, 624, 637, 643, 663, 701, 706, 712, 764, 793, 827, 842, 854, 874, 909, 913, 916, 922, 964, 988, 997, 1014, 1017, 1072, 1100, 1112, 1119, 1157, 1192, 1211, 1216, 1250, 1287, 1301, 1312, 1331, 1348, 1352, 1383, 1416, 1453, 1460, 1481, 1528, 1574, 1628, 1650, 1715, 1820, 3031, 3104, 3139, 3166, 3180, 3184, 3196, 3206, 3212, 3227, 3256, 3771
Zero-point energy: 587.7 kJ/mol
Entropy at 298.15 K (vibrations below 60 cm^-1 counted as 60): 530.5 J/(mol K)
Rotational constants (GHz): 1.177, 0.143, 0.130